# Enthalpies of isomers of C9H9F3N2O4S2 (computed, gas phase, 298.15 K, machine-learned potential, ±0.013 eV)

isomer                                        relative enthalpy (eV)
C[C@@]1(O)CSc2nc(OC(F)(F)F)oc2S[C@@H]1C(N)=O  0.017
C[C@@]1(O)CSc2nc(OC(F)(F)F)oc2S[C@H]1C(N)=O   0.000